## Isomers (computed, gas phase, 298.15 K)

### C4H8N2O2S (±1.7 kJ/mol)

isomer,relative enthalpy (kJ/mol)
NC(=O)CC(=O)NCS,0
NC(=O)CNC(=O)CS,4
NCOC(=S)CC(N)=O,76
C[S@@](=O)/C=N/CC(N)=O,198
CSCC(=O)O/N=C\N,223
CS/C=N/OC(=O)CN,258

### C9H7NO2 (±0.9 kJ/mol)

isomer,relative enthalpy (kJ/mol)
N#Cc1ccc([C@@H]2O[C@@H]2O)cc1,0
N#Cc1ccc([C@@H]2O[C@H]2O)cc1,2

### C10H16N2O7S (±1.3 kJ/mol)

isomer,relative enthalpy (kJ/mol)
CC(=O)N(CO)[C@@]1(/C=N/O)O[C@H](CO)[C@H]2SCO[C@@]21O,0
CC(=O)N(CO)[C@@]1(/C=N/O)O[C@@H](CO)[C@H]2SCO[C@@]21O,12
CC(=O)N(CO)[C@@]1(/C=N/O)O[C@H](CO)[C@@H]2SCO[C@]21O,18
CC(=O)N(CO)[C@@]1(/C=N\O)O[C@@H](CO)[C@H]2SCO[C@@]21O,22

### C8H12O2 (±0.8 kJ/mol)

isomer,relative enthalpy (kJ/mol)
C=C/C(O)=C/C(=O)CCC,0
C=C/C(O)=C\C(=O)CCC,44